**Electron affinities of radicals (computed, isolated molecules, 298.15 K, machine-learned potential, ±2 kJ/mol)**

| radical | anion | electron affinity (kJ/mol) |
| --- | --- | --- |
| CN(C)CC=NCC[NH] | CN(C)CC=NCC[NH-] | 97.7 |
| CN(C)CC=N[CH]C#N | CN(C)CC=N[CH-]C#N | 178.1 |
| [CH2]S(=O)(=O)CC=NCC | [CH2-]S(=O)(=O)CC=NCC | 228.6 |
| CCN=C[CH]S(C)(=O)=O | CCN=C[CH-]S(C)(=O)=O | 257.7 |